Enthalpies of isomers, computed (isolated molecules, 298.15 K)

**C8H13NO3 (±0.5 kcal/mol)**

isomer,ΔH relative to the lowest isomer listed (kcal/mol)
CC(=O)N[C@@H]1CCC(=O)[C@H](O)C1,0.0
NC[C@@H]1CCC(=O)[C@H](C(=O)O)C1,1.0
CC[C@@H]1C[C@@H]([N+](=O)[O-])CCC1=O,68.3

**C11H11F3 (±0.2 kcal/mol)**

isomer,ΔH relative to the lowest isomer listed (kcal/mol)
C[C@@H]1C[C@H]1c1ccc(C(F)(F)F)cc1,0.0
C[C@@H]1C[C@@H]1c1ccc(C(F)(F)F)cc1,1.3

**C9H9ClO2 (±0.2 kcal/mol)**

isomer,ΔH relative to the lowest isomer listed (kcal/mol)
C=C(Cl)CO/C=C\c1ccco1,0.0
C=C(Cl)CO/C=C/c1ccco1,0.5

**C4H9NO2Si (±0.18 kcal/mol)**

isomer,ΔH relative to the lowest isomer listed (kcal/mol)
COC(=O)[C@@H]1N[C@H]1[SiH3],0.0
COC(=O)[C@@H]1N[C@@H]1[SiH3],0.8

**C12H24BrNOSi (±0.3 kcal/mol)**

isomer,ΔH relative to the lowest isomer listed (kcal/mol)
CN[C@@]12CC[C@@H]([Si](C)(C)C)[C@@H]1[C@@H](Br)COC2,0.0
CN[C@@]12CC[C@@H]([Si](C)(C)C)[C@@H]1[C@H](Br)COC2,1.7
CN[C@@]12CC[C@H]([Si](C)(C)C)[C@@H]1[C@@H](Br)COC2,2.2
CN[C@@]12CC[C@@H]([Si](C)(C)C)[C@H]1[C@H](Br)COC2,3.8

**C13H15NO (±0.2 kcal/mol)**

isomer,ΔH relative to the lowest isomer listed (kcal/mol)
O=C1[C@@H](c2ccncc2)CC[C@@H]1C1CC1,0.0
O=C1[C@H](C2CC2)CC[C@@H]1c1ccncc1,0.2

**C6H10O2 (±0.18 kcal/mol)**

isomer,ΔH relative to the lowest isomer listed (kcal/mol)
C/C=C/CC(=O)OC,0.0
C/C=C\CC(=O)OC,1.3

**C11H12N2O3 (±0.3 kcal/mol)**

isomer,ΔH relative to the lowest isomer listed (kcal/mol)
CC(=O)NCC(=O)/N=C/Oc1ccccc1,0.0
CC(=O)NCC(=O)/N=C\Oc1ccccc1,2.1